## Tautomers, calculated (gas phase, 298.15 K, from a machine-learned potential, ±0.02 eV)

| tautomer A | tautomer B | ΔH (A to B) (eV) | ΔG (A to B) (eV) | B at equilibrium (%) |
| --- | --- | --- | --- | --- |
| CS(=O)CN=C(O)CN | CS(=O)CNC(=O)CN | -0.473 | -0.501 | >99 |
| CS(=O)CNC(O)=CN | CS(=O)CNC(=O)CN | -0.983 | -1.017 | >99 |
| CS(=O)CNC(O)C=N | CS(=O)CNC(=O)CN | -1.083 | -1.116 | >99 |
| CSCC(O)=NC=C(O)O | CSCC(=O)NCC(=O)O | -1.362 | -1.369 | >99 |
| CSC=C(O)NCC(=O)O | CSCC(=O)NCC(=O)O | -1.041 | -1.045 | >99 |
| CSCC(O)=NCC(=O)O | CSCC(=O)NCC(=O)O | -0.589 | -0.593 | >99 |
| CSC=C(O)NC=C(O)O | CSCC(=O)NCC(=O)O | -2.003 | -1.962 | >99 |
| CSCC(O)=NCC(C)(C)C | CSCC(=O)NCC(C)(C)C | -0.614 | -0.617 | >99 |
| CSC=C(O)NCC(C)(C)C | CSCC(=O)NCC(C)(C)C | -0.892 | -0.890 | >99 |
| CSC=C(O)NCC(F)(F)F | CSCC(=O)NCC(F)(F)F | -0.904 | -0.909 | >99 |
| CSCC(O)=NCC(F)(F)F | CSCC(=O)NCC(F)(F)F | -0.564 | -0.569 | >99 |
| CSC=C(O)NCC(N)=O | CSCC(=O)NCC(N)=O | -1.014 | -0.993 | >99 |
| CSCC(=O)NCC(=N)O | CSCC(=O)NCC(N)=O | -0.488 | -0.515 | >99 |
| CSC=C(O)NC=C(N)O | CSCC(=O)NCC(N)=O | -1.753 | -1.748 | >99 |
| CSCC(=O)NC=C(N)O | CSCC(=O)NCC(N)=O | -0.849 | -0.874 | >99 |
| CSCC(O)=NCCN | CSCC(=O)NCCN | -0.551 | -0.594 | >99 |
| CSC=C(O)NCCN | CSCC(=O)NCCN | -0.885 | -0.894 | >99 |
| CSCC(O)=NCCc1ccccc1 | CSCC(=O)NCCc1ccccc1 | -0.679 | -0.654 | >99 |
| CSC=C(O)NCCc1ccccc1 | CSCC(=O)NCCc1ccccc1 | -0.874 | -0.864 | >99 |
| CSCC(O)=NCCl | CSCC(=O)NCCl | -0.644 | -0.654 | >99 |
| CSC=C(O)NCCl | CSCC(=O)NCCl | -0.799 | -0.802 | >99 |
| CSC=C(O)NCN(C)C | CSCC(=O)NCN(C)C | -0.932 | -0.930 | >99 |
| CSCC(O)=NCN(C)C | CSCC(=O)NCN(C)C | -0.482 | -0.507 | >99 |
| CSC=C(O)NCN=C(C)O | CSCC(=O)NCNC(C)=O | -1.560 | -1.562 | >99 |
| CSC=C(O)NCNC(C)=O | CSCC(=O)NCNC(C)=O | -0.981 | -0.973 | >99 |
| CSCC(O)=NCNC(C)=O | CSCC(=O)NCNC(C)=O | -0.577 | -0.609 | >99 |
| CSCC(=O)NCN=C(C)O | CSCC(=O)NCNC(C)=O | -0.623 | -0.663 | >99 |
| CSC=C(O)NCO | CSCC(=O)NCO | -0.916 | -0.899 | >99 |
| CSCC(O)=NCO | CSCC(=O)NCO | -0.690 | -0.683 | >99 |
| CSCC(=O)NC=[N+]([O-])O | CSCC(=O)NC[N+](=O)[O-] | -0.675 | -0.648 | >99 |
| CSCC(O)=NC=[N+]([O-])O | CSCC(=O)NC[N+](=O)[O-] | -0.910 | -0.925 | >99 |
| CSC=C(O)NC=[N+]([O-])O | CSCC(=O)NC[N+](=O)[O-] | -1.429 | -1.423 | >99 |
| CSC=C(O)NC[N+](=O)[O-] | CSCC(=O)NC[N+](=O)[O-] | -0.846 | -0.844 | >99 |